Geometry (computed, isolated molecules, Å, at the energy minimum):

FC(F)(F)O[C@]1(F)CC[C@H]2NCN[C@H]3CCCC[C@H]3[C@H]2C1, C14H22F4N2O:

43
C14H22F4N2O
H -2.2674 1.0048 -1.5303
H 1.4475 -1.0242 1.0087
C 3.0758 0.9979 2.0275
C -1.5247 -1.6529 -1.9438
C -1.2005 0.7938 -1.4394
C 0.5871 1.4387 1.9044
H 3.2528 1.1708 -0.1086
H -1.5243 -2.8882 -0.1917
C -1.0644 -1.9551 -0.5237
H 0.3637 0.8573 3.8299
H -1.2281 -2.4487 -2.6242
F -0.5285 -1.4990 -4.8863
C 3.0270 0.3938 0.6296
H -1.5287 -2.0413 2.0890
H -1.4832 1.2701 0.5659
H -0.6668 1.6742 -1.7976
C -1.5773 -0.7042 -4.6937
F -2.6495 -1.4953 -4.5678
H -1.2286 -0.6797 3.7596
H 2.9587 0.2040 2.7664
C -1.0230 -0.2016 2.8034
F 0.4274 -0.5020 -2.5645
H 1.9697 2.4153 3.2348
C 0.5692 0.8616 0.4744
H 2.1317 2.8755 1.5489
H -2.5438 -0.7296 0.3947
H 0.8621 1.7085 -0.1599
C 1.6560 -0.2046 0.3208
H 1.6566 -0.6000 -0.6918
H 4.0440 1.4697 2.2044
N -1.0139 -1.2300 1.7816
H -2.6109 -1.5624 -1.9820
O -1.4332 0.1347 -3.6515
C -0.9313 -0.3388 -2.4047
H 3.7968 -0.3723 0.5247
H -0.1537 2.2564 1.9269
C -0.8770 0.5256 0.0409
H -1.8252 0.5363 2.6236
C -1.4460 -0.8430 0.4473
F -1.7511 0.0329 -5.7777
N 0.2793 0.4321 2.9150
H 0.0131 -2.1046 -0.4969
C 1.9628 2.0240 2.2137

Rotational constants (GHz): 0.685, 0.167, 0.151

FC(F)(F)O[C@]1(F)CC[C@H]2NCN[C@@H]3CCCC[C@H]3[C@H]2C1, C14H22F4N2O:

43
C14H22F4N2O
N 0.6069 -2.7030 0.1407
H -2.7136 1.6841 2.9523
H 1.9946 -0.4659 0.0042
C -1.1173 1.0459 -0.0335
H -0.4234 -1.6910 -1.3506
H -1.9429 -1.7287 1.9539
H 0.8465 -1.1582 -3.7278
H 0.7495 1.1709 0.9944
C 0.1264 0.3793 0.5666
C -1.9033 1.8303 0.9972
C 1.2672 0.6098 -1.6830
H -1.3106 -3.4457 0.4432
H 2.5115 -2.4489 -1.5215
H 1.5853 1.5903 -1.3220
C 1.7815 -1.3054 -3.1785
F -3.0719 2.2690 0.4196
H 1.4286 -2.5625 0.7108
F -1.4150 4.1705 -0.3910
F 0.5255 3.4888 0.2110
H 0.3291 0.7625 -2.2234
C 0.5923 -1.7244 -0.9441
C -1.0107 0.3394 2.7944
H -1.7949 0.2794 -0.4103
H 0.5923 -0.9468 2.2068
N -1.2125 -1.5603 1.2734
C -2.2488 1.0218 2.2236
C -0.6695 3.8855 0.6703
H 2.4280 0.7363 -3.4918
F -0.4750 4.9978 1.3608
C 2.2765 0.0387 -2.6670
O -1.2277 2.9858 1.5010
C 1.5516 -2.2545 -2.0133
H -2.9895 0.2871 1.9103
H 3.2447 -0.0915 -2.1744
C -0.5660 -2.8347 0.9580
H 2.4944 -1.7430 -3.8786
H -1.2938 -0.2827 3.6456
H -0.8676 1.7080 -0.8574
C -0.3063 -0.5156 1.7435
H -0.3173 1.0955 3.1650
C 1.0202 -0.3155 -0.4849
H 1.1777 -3.2207 -2.3517
H -0.2524 -3.3778 1.8583

Rotational constants (GHz): 0.474, 0.227, 0.175